Calculated bonds broken and formed (gas phase, 298.15 K, bond dissociation enthalpies in kJ/mol, ±2 kJ/mol)

C=Cc1snnc1F + CCl -> CF + C=Cc1snnc1Cl: ΔH 8.5 kJ/mol
  broken: F-C in C=Cc1snnc1F 530.4, C-Cl in CCl 349.7
  formed: F-C in CF 461.5, C-Cl in C=Cc1snnc1Cl 410.1